Geometry and vibrations, calculated (isolated molecules, Å, at the energy minimum):

C=C[C@@H](O/C=C/CN)c1ccc(Cl)cc1, C12H14ClNO:

29
C=C[C@@H](O/C=C/CN)c1ccc(Cl)cc1 C12H14ClNO
H 2.349 -3.107 0.549
H -0.782 -0.016 1.518
H -2.702 1.633 3.336
C -1.622 1.339 0.124
C -1.664 0.493 1.156
H 0.105 -2.481 -3.036
C 1.248 -2.918 -1.279
H -3.767 0.715 1.348
H -3.151 -0.848 1.872
C 0.723 1.200 -0.230
H -3.661 0.400 3.792
H -2.515 1.832 -0.237
H 2.013 -0.731 1.173
C 0.877 -0.257 -0.584
H 1.554 3.150 -0.754
H -0.222 -0.096 -2.414
N -2.819 0.629 3.281
C 0.342 -0.755 -1.769
O -0.549 1.717 -0.621
H 3.477 2.387 -2.026
Cl 1.476 -4.580 -1.713
C 0.521 -2.087 -2.121
C -2.944 0.223 1.879
H 2.984 0.625 -1.758
C 1.734 2.092 -0.898
C 1.792 -2.443 -0.094
H 0.821 1.316 0.856
C 2.786 1.676 -1.598
C 1.598 -1.108 0.247

Harmonic vibrations (cm^-1): 30, 37, 62, 69, 93, 114, 152, 160, 171, 240, 277, 294, 320, 339, 357, 381, 414, 467, 478, 512, 568, 618, 637, 659, 724, 745, 813, 834, 844, 854, 860, 929, 957, 962, 965, 985, 990, 1010, 1024, 1035, 1051, 1097, 1119, 1121, 1160, 1169, 1193, 1215, 1230, 1291, 1302, 1316, 1323, 1327, 1346, 1374, 1380, 1429, 1439, 1453, 1515, 1531, 1624, 1648, 1653, 1693, 1708, 2986, 2999, 3061, 3151, 3170, 3172, 3187, 3196, 3200, 3212, 3213, 3245, 3499, 3589
Zero-point energy: 619 kJ/mol
Entropy at 298.15 K (vibrations below 60 cm^-1 counted as 60): 520.9 J/(mol K)
Rotational constants (GHz): 0.655, 0.309, 0.236

C#CCSSCc1ccc([N+](=O)[O-])cc1, C10H9NO2S2:

24
C#CCSSCc1ccc([N+](=O)[O-])cc1 C10H9NO2S2
C 0.746 -1.218 -0.755
H -0.295 -2.869 0.143
C -1.760 -0.128 -1.149
C 0.650 2.256 2.178
S 2.609 -1.487 1.278
H 0.716 0.318 3.005
H -0.777 1.545 -2.042
O -4.056 -0.193 -0.966
H 2.860 -1.320 -1.108
H 2.138 -2.846 -0.572
C 0.608 0.023 -1.375
H 0.142 0.402 1.326
O -3.158 1.546 -1.894
C -1.660 -1.373 -0.542
C -0.398 -1.909 -0.346
S 2.553 0.531 1.458
C 0.533 3.451 2.268
N -3.094 0.453 -1.352
C -0.650 0.582 -1.574
H -2.554 -1.890 -0.233
H 0.412 4.502 2.355
C 0.840 0.821 2.048
H 1.489 0.564 -1.690
C 2.106 -1.761 -0.461

Harmonic vibrations (cm^-1): 17, 30, 47, 58, 75, 118, 129, 156, 195, 236, 250, 316, 320, 355, 393, 419, 423, 506, 528, 539, 634, 640, 651, 666, 684, 710, 747, 775, 815, 850, 872, 874, 893, 899, 965, 984, 995, 1035, 1115, 1133, 1157, 1171, 1198, 1229, 1248, 1263, 1333, 1348, 1385, 1446, 1469, 1471, 1534, 1586, 1647, 1654, 2176, 3060, 3074, 3128, 3132, 3187, 3200, 3235, 3235, 3462
Zero-point energy: 449 kJ/mol
Entropy at 298.15 K (vibrations below 60 cm^-1 counted as 60): 520.5 J/(mol K)
Rotational constants (GHz): 0.707, 0.321, 0.249

N#Cc1cscc1S(=O)(=O)c1cccc2ccccc12, C15H9NO2S2:

29
N#Cc1cscc1S(=O)(=O)c1cccc2ccccc12 C15H9NO2S2
C 1.142 -2.271 -1.378
H 1.207 -2.959 -3.460
O 1.665 -2.236 1.787
C -1.722 1.294 0.665
C 1.585 -2.328 -2.674
C 0.066 -3.072 -0.891
C 0.002 -0.346 1.169
C 1.875 -1.312 -0.609
C -2.291 -0.785 1.780
C -2.670 0.420 1.254
N -0.819 -3.716 -0.515
C 2.839 -0.683 -1.340
C 0.574 1.836 0.043
H -3.707 0.726 1.276
H -3.180 2.796 0.158
C -1.220 3.385 -0.451
C -0.348 0.929 0.623
H 0.863 3.708 -0.917
H -1.541 4.328 -0.868
H -3.019 -1.448 2.221
C -0.939 -1.178 1.725
H 1.625 1.599 0.042
S 2.870 -1.244 -2.950
O 2.588 0.045 1.446
C -2.131 2.534 0.118
C 0.144 3.029 -0.483
H 3.527 0.066 -0.985
S 1.647 -0.979 1.106
H -0.632 -2.140 2.107

Harmonic vibrations (cm^-1): 23, 34, 51, 107, 111, 148, 169, 173, 185, 204, 258, 291, 303, 321, 371, 412, 431, 447, 470, 488, 504, 520, 528, 547, 564, 592, 605, 645, 670, 688, 728, 748, 773, 784, 803, 817, 841, 845, 879, 881, 888, 956, 978, 993, 1001, 1004, 1044, 1048, 1088, 1159, 1164, 1178, 1183, 1188, 1194, 1226, 1237, 1292, 1373, 1382, 1399, 1402, 1421, 1462, 1471, 1493, 1546, 1549, 1616, 1636, 1670, 2286, 3179, 3182, 3191, 3207, 3209, 3225, 3236, 3256, 3258
Zero-point energy: 535 kJ/mol
Entropy at 298.15 K (vibrations below 60 cm^-1 counted as 60): 535.1 J/(mol K)
Rotational constants (GHz): 0.431, 0.263, 0.224

NC(=O)c1cc(F)cnc1[C@@H](Cl)[C@@H]1CCSCN1, C11H13ClFN3OS:

31
NC(=O)c1cc(F)cnc1[C@@H](Cl)[C@@H]1CCSCN1 C11H13ClFN3OS
C 0.086 -2.683 -1.083
H -1.001 1.222 -0.706
S -0.722 -3.039 -2.680
C 1.675 0.853 3.191
Cl 0.828 2.388 -1.561
H -0.302 0.949 3.996
H -0.478 -1.612 -4.542
C -1.754 1.026 1.694
H 0.137 0.514 -3.410
H -0.279 -3.433 -0.386
C 0.064 1.017 -0.697
H 3.528 0.729 2.117
N 1.912 0.877 0.834
C 2.452 0.814 2.046
C 0.331 -0.298 -1.428
C 0.586 0.965 0.716
N -0.154 -1.366 -0.557
C -0.263 0.999 1.829
O -2.355 0.346 0.881
H -1.361 -0.146 -2.742
C 0.305 0.949 3.102
H 1.161 -2.818 -1.209
F 2.263 0.786 4.391
H 1.052 -1.777 -3.682
H -1.140 -1.229 -0.355
H -3.390 1.922 2.478
H 1.417 -0.415 -1.504
H -1.897 2.555 3.066
C -0.283 -0.307 -2.826
C -0.021 -1.619 -3.554
N -2.394 1.832 2.582

Harmonic vibrations (cm^-1): 36, 42, 54, 71, 102, 118, 144, 156, 178, 194, 248, 258, 282, 310, 354, 357, 371, 400, 418, 421, 438, 467, 511, 540, 574, 590, 605, 655, 678, 713, 714, 751, 782, 797, 823, 846, 851, 884, 925, 943, 956, 975, 1027, 1063, 1084, 1091, 1108, 1127, 1154, 1167, 1190, 1214, 1235, 1247, 1276, 1287, 1300, 1301, 1325, 1334, 1361, 1376, 1390, 1402, 1455, 1470, 1475, 1480, 1490, 1523, 1618, 1627, 1650, 1749, 3026, 3034, 3038, 3049, 3091, 3109, 3124, 3149, 3189, 3207, 3493, 3596, 3732
Zero-point energy: 628 kJ/mol
Entropy at 298.15 K (vibrations below 60 cm^-1 counted as 60): 550.1 J/(mol K)
Rotational constants (GHz): 0.500, 0.211, 0.208